Electron affinities of radicals, calculated (gas phase, 298.15 K, from a machine-learned potential, ±0.02 eV)

radical	anion	electron affinity (eV)
[O]C(=O)c1ccncn1	O=C([O-])c1ccncn1	3.897